Conformers of Nc1ccc([C@@H](Nc2ccccc2)C(=O)O)cc1 (calculated, gas phase, atoms numbered as in the SMILES, hydrogens last, machine-learned potential, ±0.004 eV)

conformer,shape,relative energy (eV)
1,H19-N1-C2-C3 -156°; C4-C5-C6-N7 -30°; C5-C6-N7-C8 -83°; C6-N7-C8-C9 -162°; C5-C6-C14-O15 -119°,0.000
2,H19-N1-C2-C3 -26°; C4-C5-C6-N7 -78°; C5-C6-N7-C8 -150°; C6-N7-C8-C9 -29°; C5-C6-C14-O15 77°,0.051
3,H19-N1-C2-C3 27°; C4-C5-C6-N7 -74°; C5-C6-N7-C8 180°; C6-N7-C8-C9 20°; C5-C6-C14-O15 -88°,0.060
4,H19-N1-C2-C3 157°; C4-C5-C6-N7 159°; C5-C6-N7-C8 -60°; C6-N7-C8-C9 166°; C5-C6-C14-O15 88°,0.089